# Computed geometry of O=C(OC(=O)[C@@H]1CCC[C@@H]2CCC[C@@H]21)c1nccnc1/C=N\O, C16H19N3O4 (gas phase, Å, at the energy minimum)

Rotational constants (GHz): 0.612, 0.128, 0.116

42
C16H19N3O4
C 1.98 -3.12 3.72
C -1.48 1.81 -1.25
C 0.04 -0.21 0.29
H 2.94 2.32 -2.30
C 0.53 0.18 -1.07
N 1.06 -2.59 1.61
O -0.67 -2.44 6.48
C -1.22 -1.90 1.36
H -1.74 3.68 -2.34
C -0.20 -2.39 3.64
H -0.86 2.43 -0.61
H 2.81 -3.46 4.33
O -0.88 -1.24 0.21
H 2.47 0.76 -2.94
C 2.08 -3.01 2.35
H 0.61 3.15 -2.57
H -1.32 -0.15 -2.11
H -1.34 2.72 -4.50
N 0.86 -2.81 4.36
C 1.67 1.18 -0.98
C -1.52 2.00 -3.70
C 2.10 1.62 -2.38
C -2.06 2.64 -2.42
C 0.94 2.26 -3.12
H -3.15 2.65 -2.41
C -0.66 0.70 -1.91
H -2.22 1.26 -4.08
H 0.05 0.49 -3.95
H 1.24 2.60 -4.11
H -2.26 1.39 -0.61
O -2.35 -2.22 1.55
H 1.36 2.04 -0.40
H 2.51 0.73 -0.44
H -2.26 -1.66 3.77
C -0.23 1.29 -3.26
C -1.42 -2.01 4.36
O 0.32 0.30 1.34
C -0.07 -2.29 2.24
H 0.89 -0.74 -1.55
N -1.65 -2.02 5.63
H 3.00 -3.26 1.83
H 0.11 -2.68 5.94